Relaxed molecules, calculated positions (Å). Atoms in the order of the SMILES, hydrogens last

20
C5H10ClNO3
C -0.59 2.89 0.73
C -0.92 1.43 0.68
O -1.36 0.82 1.65
N -0.70 0.81 -0.51
C -0.95 -0.60 -0.67
C 0.10 -1.54 -0.07
O 0.56 -1.13 1.19
C 1.33 -1.79 -0.92
O 2.28 -2.48 -0.22
Cl 2.03 -0.22 -1.57
H -1.40 3.41 1.24
H -0.43 3.33 -0.25
H 0.31 3.02 1.33
H -0.14 1.28 -1.20
H -1.91 -0.81 -0.18
H -1.07 -0.82 -1.73
H -0.38 -2.53 0.01
H -0.14 -0.60 1.62
H 1.09 -2.34 -1.82
H 2.28 -2.11 0.67

Bonds of each atom but hydrogen, with their lengths:
C1: C2 1.50, H11 1.09, H12 1.09, H13 1.09
C2: C1 1.50, O3 1.23, N4 1.36
O3: C2 1.23
N4: C2 1.36, C5 1.44, H14 1.01
C5: N4 1.44, C6 1.53, H15 1.10, H16 1.09
C6: C5 1.53, O7 1.40, C8 1.52, H17 1.10
O7: C6 1.40, H18 0.98
C8: C6 1.52, O9 1.37, Cl10 1.84, H19 1.08
O9: C8 1.37, H20 0.96
Cl10: C8 1.84

Double bond: C2=O3

SMILES: CC(=O)NC[C@H](O)[C@H](O)Cl


19
C7H9ClO2
C 1.03 -3.47 -0.53
C 0.40 -2.52 0.17
C -0.25 -1.33 -0.46
C 0.22 -0.02 0.11
O 0.83 0.06 1.15
C -0.14 1.22 -0.69
C -0.01 2.49 0.14
C -1.06 2.54 1.21
O -1.94 1.77 1.38
Cl -0.87 3.97 2.26
H 1.10 -3.43 -1.61
H 1.48 -4.32 -0.03
H 0.36 -2.58 1.24
H -1.33 -1.35 -0.31
H -0.10 -1.33 -1.55
H 0.55 1.26 -1.54
H -1.14 1.11 -1.09
H -0.11 3.38 -0.47
H 0.97 2.54 0.62

Bonds of each atom but hydrogen, with their lengths:
C1: C2 1.34, H11 1.08, H12 1.08
C2: C1 1.34, C3 1.50, H13 1.07
C3: C2 1.50, C4 1.50, H14 1.09, H15 1.10
C4: C3 1.50, O5 1.21, C6 1.52
O5: C4 1.21
C6: C4 1.52, C7 1.52, H16 1.10, H17 1.08
C7: C6 1.52, C8 1.50, H18 1.08, H19 1.09
C8: C7 1.50, O9 1.18, Cl10 1.78
O9: C8 1.18
Cl10: C8 1.78

Double bonds: C1=C2, C4=O5, C8=O9

SMILES: C=CCC(=O)CCC(=O)Cl


12
C3H4BNO3
O -0.53 -1.99 -0.77
B 0.14 -0.84 -1.06
O 0.83 -0.58 -2.20
C 0.09 0.26 0.04
C -0.48 0.29 1.28
C -0.16 1.57 1.78
N 0.53 2.27 0.91
O 0.69 1.45 -0.19
H -0.49 -2.67 -1.44
H 0.83 -1.28 -2.85
H -1.03 -0.50 1.76
H -0.41 2.02 2.72

Bonds of each atom but hydrogen, with their lengths:
O1: B2 1.36, H9 0.96
B2: O1 1.36, O3 1.36, C4 1.56
O3: B2 1.36, H10 0.96
C4: B2 1.56, C5 1.37, O8 1.35
C5: C4 1.37, C6 1.41, H11 1.08
C6: C5 1.41, N7 1.31, H12 1.07
N7: C6 1.31, O8 1.38
O8: C4 1.35, N7 1.38

Aromatic bonds: C4:C5, C4:O8, C5:C6, C6:N7, N7:O8

SMILES: OB(O)c1ccno1